Electron affinities of radicals (computed, isolated molecules, 298.15 K, ±1.9 kJ/mol)

radical,anion,electron affinity (kJ/mol)
[O]C(=O)CN=C=S,O=C([O-])CN=C=S,405
O=C(O)[CH]N=C=S,O=C(O)[CH-]N=C=S,237
C=COC(=O)[CH]C(F)F,C=COC(=O)[CH-]C(F)F,278
N#CN1CCC(C[NH])C1,N#CN1CCC(C[NH-])C1,127